Geometry, computed (gas phase, Å, at the energy minimum):

27
C8H18O
H 2.0259 2.8080 -0.5911
C -0.0071 0.3339 -0.6608
H -0.1900 1.5534 -3.1797
H -0.8115 -4.1584 1.8884
C 1.6697 2.2680 -2.4266
H -1.0545 -3.7715 3.5900
H -0.2308 3.2170 -2.6103
H 1.0778 0.2775 -0.5309
C -0.6814 -0.1473 0.6156
H -0.5107 -2.2473 0.1968
H -1.5105 1.7956 -1.1003
H -1.7671 -0.1065 0.4865
C -0.5557 -3.4500 2.6768
H -0.1334 2.4450 -0.2565
H -0.2499 -0.3505 -1.4797
C -0.4203 1.7477 -1.0498
H 2.0904 1.2654 -2.3082
C -0.9599 -2.0361 2.2870
C 0.1517 2.2206 -2.3834
H -2.0430 -1.9863 2.1507
H -0.7207 -1.3468 3.1009
H 2.0000 2.6476 -3.3913
O 2.2225 3.1539 -1.4631
H -0.4446 0.5411 1.4330
H 0.8091 -1.6010 1.1491
H 0.5202 -3.5146 2.8425
C -0.2761 -1.5586 1.0142
SMILES: CCCCCCCCO